Geometry, computed (gas phase, Å, at the energy minimum)

51
C17H28FN2OPSi
H -4.8546 -0.0805 -0.8388
C -2.4370 -0.8105 0.0751
C 1.0760 2.2716 -0.5430
H 4.1006 0.5423 -2.4838
C 3.1931 1.1354 -2.3662
H -0.3496 -0.5494 -0.4559
H 0.7508 2.4766 0.4767
H -2.3496 1.3696 0.0988
H 1.0976 0.0271 4.8231
Si 2.6018 1.1920 -0.5930
C 3.9622 1.9082 0.4654
C -0.5939 0.3353 2.1696
H -3.5415 0.6718 1.1832
H -3.1472 1.9316 -2.3645
H 4.8479 1.2715 0.4389
O -1.4269 0.0347 -2.0247
C -4.1773 0.7782 -0.8672
H 0.2504 1.8185 -1.0968
C 1.3102 -0.6643 4.0081
C -2.6493 -0.0893 -2.7377
H -3.0538 -1.1015 -2.6308
C 2.2199 -0.5849 -0.0617
F 1.6079 -4.5322 0.6449
H -4.7765 1.6518 -0.6043
H 2.4314 0.7355 -3.0368
C 2.4758 -1.6080 -0.9771
C 1.8104 -3.2305 0.4208
H -4.4841 0.9778 -2.9873
H 1.0924 -2.7108 2.3655
H 0.5833 -1.4729 4.0362
H -0.7677 0.8481 1.2238
H -3.2171 -1.4846 -0.2887
C 1.6979 -0.9858 1.1932
H -1.1426 -1.8780 -1.2943
H 3.4207 2.1514 -2.6946
C -3.6469 0.9635 -2.2853
H -2.4091 0.0600 -3.7903
H 2.8666 -1.3768 -1.9586
P 1.2498 0.2854 2.4416
H -0.9705 0.9775 2.9704
C -1.9834 -1.4233 1.3895
H 2.3165 -1.0555 4.1511
C -1.2771 -0.8505 -0.9361
H 4.2474 2.8939 0.0923
H 3.6470 2.0136 1.5024
N -1.2211 -0.9608 2.2992
C -3.0930 0.5769 0.1925
H 1.3056 3.2299 -1.0144
H -2.3698 -2.4221 1.5887
N 2.2787 -2.9182 -0.7560
C 1.4973 -2.3393 1.4374
SMILES: C[P@](C/N=C\[C@H]1CCCCOC1)c1cc(F)ncc1[Si](C)(C)C

30
C14H13N3
H 0.0835 -2.6347 -6.4230
C 0.0760 1.8511 2.2325
H -2.6099 -1.6453 -3.4851
N 0.9781 -2.0907 -4.6500
H 0.6579 2.0632 0.1784
H 1.6572 -0.4697 1.3410
N -1.3725 -2.1729 -5.0443
H 0.9031 1.7860 5.9249
C -0.0689 2.9566 3.0554
N 0.2241 2.9275 4.3610
C 0.5450 0.6586 2.7769
H -0.4385 3.8993 2.6702
C -0.0985 -2.3067 -5.4087
C 0.6781 1.7774 4.8661
C 0.6296 -0.3994 1.7114
H -1.0825 2.2027 0.4115
C -1.5770 -1.7571 -3.7950
H 1.6141 -1.5295 -2.7796
H 1.0353 -0.1239 -1.1142
C -0.5426 -1.4673 -2.9072
C -0.2995 0.1528 0.6065
H 0.3339 -1.3906 2.0508
C 0.7436 -1.6801 -3.4063
C -0.1891 1.6875 0.7605
H -1.3239 -0.1368 0.8545
H -1.8403 -1.1575 -1.1969
C 0.0299 -0.3379 -0.7611
C 0.8596 0.6115 4.1243
H 1.2241 -0.2881 4.6006
C -0.8299 -0.9858 -1.5550
SMILES: C(=C\[C@H]1Cc2ccncc2C1)/c1cncnc1

24
C7H13NO3
C -3.0597 0.8666 -1.7389
H 1.1303 -1.8988 1.1864
H -3.7604 1.6680 -1.9698
H -1.4699 2.0949 -0.9948
C -0.5291 0.3612 -1.8977
H -1.5737 2.0101 -2.7465
O 3.1913 0.4157 1.1046
H -3.1944 0.0849 -2.4967
C 2.5357 -0.3817 1.7390
N 0.8635 -0.1839 0.0126
H 1.5571 0.4473 -0.3538
C 1.1636 -0.8096 1.2679
H -0.7824 -0.3815 -2.6564
O -1.1530 -1.1520 -0.1278
H 3.2009 -2.0698 2.8466
C -1.6406 1.4158 -1.8326
H 2.2652 -0.9245 3.7926
H -2.8104 -0.3267 -0.2444
H 3.9434 -0.5300 3.3320
C 3.0226 -1.0072 3.0139
H 0.4049 0.8352 -2.2014
C -0.3158 -0.3900 -0.6048
H 0.4255 -0.5416 2.0288
O -3.4146 0.3975 -0.4591
SMILES: CC(=O)CNC(=O)CCCO